Enthalpies of homolysis, calculated (gas phase, 298.15 K, ±1.7 kJ/mol)

c1coc(PCC2CC2)c1

bond: radicals formed | enthalpy of homolysis (kJ/mol)
C-H: [c]1ccoc1PCC1CC1 + [H] | 501.7
C-H: [c]1coc(PCC2CC2)c1 + [H] | 501.1
C-H: [c]1ccc(PCC2CC2)o1 + [H] | 497.4
C-H: [CH]1CC1CPc1ccco1 + [H] | 455.3
C-H: c1coc(PC[C]2CC2)c1 + [H] | 442.2
C-C: [CH2]Pc1ccco1 + [CH]1CC1 | 399.8
C-H: [CH](Pc1ccco1)C1CC1 + [H] | 396.9
C-P: [c]1ccco1 + [PH]CC1CC1 | 396.5
P-H: c1coc([P]CC2CC2)c1 + [H] | 321.1
C-P: [PH]c1ccco1 + [CH2]C1CC1 | 269.6

[C-]#[N+]CC

C-H: [C-]#[N+]C[CH2] + [H] | 432.3
C-H: [C-]#[N+][CH]C + [H] | 389.7
C-C: [C-]#[N+][CH2] + [CH3] | 357.2

[C-]#[N+]CC#CC

C-C: [C]#CC[N+]#[C-] + [CH3] | 533.2
C-C: [C-]#[N+][CH2] + [C]#CC | 480.1
C-H: [C-]#[N+]CC#C[CH2] + [H] | 384.4
C-H: [C-]#[N+][CH]C#CC + [H] | 349.5

[C-]#[N+]CC#N

C-C: [C-]#[N+][CH2] + [C]#N | 443.3
C-H: [C-]#[N+][CH]C#N + [H] | 367.9